Conformers, computed (isolated molecules, atoms numbered as in the SMILES, hydrogens last, ±0.004 eV)

C#CCOCOCB(O)O:

conformer  shape                                                                                                                     ΔE (eV)
1          C2-C3-O4-C5 66°; C3-O4-C5-O6 65°; O4-C5-O6-C7 67°; C5-O6-C7-B8 179°; O6-C7-B8-O9 179°; hydrogen bond O10-H···O6 2.16 Å    0.000
2          C2-C3-O4-C5 66°; C3-O4-C5-O6 68°; O4-C5-O6-C7 -176°; C5-O6-C7-B8 -176°; O6-C7-B8-O9 4°; hydrogen bond O9-H···O6 2.16 Å    0.101
3          C2-C3-O4-C5 -179°; C3-O4-C5-O6 68°; O4-C5-O6-C7 66°; C5-O6-C7-B8 178°; O6-C7-B8-O9 179°; hydrogen bond O10-H···O6 2.16 Å  0.154
4          C2-C3-O4-C5 69°; C3-O4-C5-O6 66°; O4-C5-O6-C7 68°; C5-O6-C7-B8 -177°; O6-C7-B8-O9 6°                                      0.305
5          C2-C3-O4-C5 -176°; C3-O4-C5-O6 68°; O4-C5-O6-C7 69°; C5-O6-C7-B8 -171°; O6-C7-B8-O9 87°                                   0.372

19
C#CCOCOCB(O)O conformer 1, 0.000 eV
C 0.513 -2.894 2.768
C -0.052 -1.907 2.368
C -0.726 -0.704 1.871
O 0.152 0.403 1.742
C 1.130 0.218 0.756
O 0.596 0.131 -0.531
C 0.013 1.355 -0.992
B -0.525 1.107 -2.456
O -1.140 2.124 -3.113
O -0.374 -0.105 -3.050
H 1.005 -3.762 3.129
H -1.493 -0.393 2.576
H -1.204 -0.925 0.915
H 1.789 1.083 0.845
H 1.675 -0.712 0.919
H 0.767 2.150 -0.982
H -0.789 1.673 -0.321
H -1.421 1.863 -3.993
H 0.083 -0.704 -2.452

19
C#CCOCOCB(O)O conformer 2, 0.101 eV
C 0.326 -2.584 2.807
C 0.603 -2.437 1.644
C 0.936 -2.249 0.228
O -0.213 -2.078 -0.589
C -0.913 -0.915 -0.319
O -0.144 0.196 -0.714
C -0.777 1.427 -0.374
B 0.106 2.602 -0.954
O 1.206 2.330 -1.701
O -0.258 3.885 -0.699
H 0.086 -2.722 3.832
H 1.437 -3.135 -0.153
H 1.608 -1.398 0.121
H -1.149 -0.829 0.750
H -1.834 -0.965 -0.904
H -1.788 1.465 -0.799
H -0.890 1.514 0.713
H 1.314 1.378 -1.786
H 0.343 4.515 -1.104

19
C#CCOCOCB(O)O conformer 3, 0.154 eV
C 3.146 -1.260 2.467
C 2.507 -0.490 1.799
C 1.752 0.443 0.971
O 0.428 0.549 1.476
C -0.352 1.418 0.710
O -0.611 0.934 -0.576
C -1.422 -0.245 -0.579
B -1.685 -0.663 -2.086
O -2.404 -1.766 -2.426
O -1.190 0.090 -3.095
H 3.706 -1.939 3.061
H 1.738 0.092 -0.063
H 2.232 1.427 0.987
H -1.280 1.543 1.269
H 0.153 2.376 0.569
H -2.365 -0.039 -0.057
H -0.924 -1.043 -0.020
H -2.720 -2.265 -1.675
H -0.707 0.837 -2.732

19
C#CCOCOCB(O)O conformer 4, 0.305 eV
C -1.669 -1.252 -3.632
C -0.948 -0.558 -2.961
C -0.079 0.283 -2.131
O -0.807 1.077 -1.209
C -1.400 0.314 -0.187
O -0.466 -0.294 0.647
C 0.259 0.645 1.431
B 1.367 -0.058 2.302
O 1.600 -1.389 2.147
O 2.042 0.756 3.168
H -2.302 -1.861 -4.229
H 0.641 -0.347 -1.605
H 0.466 0.981 -2.762
H -1.999 -0.493 -0.609
H -2.024 1.021 0.364
H -0.428 1.196 2.086
H 0.730 1.397 0.788
H 2.289 -1.749 2.708
H 2.726 0.331 3.685

N#Cc1ccc(/C=N\OC(=O)C[C@@H]2CO2)cc1:

conformer  shape                                                                                                ΔE (eV)
1          C5-C6-C7-N8 151°; C7-N8-O9-C10 156°; N8-O9-C10-O11 -7°; O9-C10-C12-C13 96°; C10-C12-C13-C14 31°      0.000
2          C5-C6-C7-N8 22°; C7-N8-O9-C10 -173°; N8-O9-C10-O11 3°; O9-C10-C12-C13 -81°; C10-C12-C13-C14 148°     0.001
3          C5-C6-C7-N8 160°; C7-N8-O9-C10 179°; N8-O9-C10-O11 -2°; O9-C10-C12-C13 -10°; C10-C12-C13-C14 150°    0.007
4          C5-C6-C7-N8 153°; C7-N8-O9-C10 173°; N8-O9-C10-O11 -4°; O9-C10-C12-C13 13°; C10-C12-C13-C14 140°     0.008
5          C5-C6-C7-N8 -176°; C7-N8-O9-C10 179°; N8-O9-C10-O11 179°; O9-C10-C12-C13 180°; C10-C12-C13-C14 -97°  0.011